Enthalpies of isomers (calculated, isolated molecules, 298.15 K)

**C8H12O5S (±0.01 eV)**

isomer,relative enthalpy (eV)
COC(=O)CC(=O)/C=C\CS(C)(=O)=O,0.128
COC(=O)CC(=O)/C=C/CS(C)(=O)=O,0.000

**C5H7BrOS (±0.008 eV)**

isomer,relative enthalpy (eV)
O=C(/C=C\CBr)CS,0.056
O=C(/C=C/CBr)CS,0.000

**C9H16O (±0.02 eV)**

isomer,relative enthalpy (eV)
CC(C)CC=C=CCCO,1.713
C=CCC[C@H](C=C)CCO,1.481
CCO[C@]12CCC[C@H]1CC2,0.991
C=CC[C@H](CC=O)CCC,0.908
COC[C@H]1CCC=C[C@@H]1C,0.904
OC[C@H]1CCC[C@@H]2CC[C@@H]21,0.796
CCC/C=C/C(=O)CCC,0.501
C1CC[C@H]2COCC[C@@H]2C1,0.000

**C8H8O3 (±0.009 eV)**

isomer,relative enthalpy (eV)
C#C[C@H](C=O)/C=C\OC(C)=O,0.014
C#C[C@H](C=O)/C=C/OC(C)=O,0.000

**C9H16O3 (±0.02 eV)**

isomer,relative enthalpy (eV)
CC(=O)COCOCC1CCC1,2.284
CC(=O)CCOCOCC1CC1,2.225
C=CCCOCOCCC(C)=O,2.020
CCCOC(=O)OCC1CCC1,1.058
C=CCOC(=O)OCC(C)(C)C,0.761
CC[C@H]1CCC[C@@H](C(=O)OC)O1,0.562
CC[C@H]1CCC[C@H](OC(C)=O)O1,0.096
CC(C)[C@H]1CCC[C@@H](C(=O)O)O1,0.000

**C13H25F3O2Si (±0.013 eV)**

isomer,relative enthalpy (eV)
C[C@H](C[C@H]1OCCC[C@H]1OC(F)(F)F)C[Si](C)(C)C,0.130
C[C@H](C[C@@H]1OCCC[C@@H]1OC(F)(F)F)C[Si](C)(C)C,0.090
C[C@H](C[C@@H]1OCCC[C@H]1OC(F)(F)F)C[Si](C)(C)C,0.070
C[C@H](C[C@H]1OCCC[C@@H]1OC(F)(F)F)C[Si](C)(C)C,0.000

**C11H15NO (±0.01 eV)**

isomer,relative enthalpy (eV)
N[C@H]1CO[C@H](Cc2ccccc2)C1,0.041
N[C@H]1CO[C@@H](Cc2ccccc2)C1,0.000

**C14H10N4 (±0.012 eV)**

isomer,relative enthalpy (eV)
C(=N/c1ccccc1)/c1ccc2nncnc2c1,0.179
C(=N\c1ccccc1)/c1ccc2nncnc2c1,0.000